Enthalpies of homolysis (computed, gas phase, 298.15 K, from a machine-learned potential, ±2 kJ/mol)

**C#CCC(CCc1ccccc1)C(=O)O**

bond	radicals formed	enthalpy of homolysis (kJ/mol)
C-C	[C]#C + [CH2]C(CCc1ccccc1)C(=O)O	525.1
C-C	C#C[CH2] + O=C(O)[CH]CCc1ccccc1	299.4
C-C	C#CC[CH]C(=O)O + [CH2]Cc1ccccc1	353.9
C-C	C#CCC([CH2])C(=O)O + benzyl radical, [CH2]c1ccccc1	327.3
C-C	C#CCC(C[CH2])C(=O)O + phenyl radical, [c]1ccccc1	429.7
C-C	C#CC[CH]CCc1ccccc1 + O=[C]O	383.5
C-O	C#CCC([C]=O)CCc1ccccc1 + hydroxyl radical, [OH]	456.6
C-H	[C]#CCC(CCc1ccccc1)C(=O)O + hydrogen atom, [H]	558.3
C-H	C#C[CH]C(CCc1ccccc1)C(=O)O + hydrogen atom, [H]	373.8
C-H	C#CC[C](CCc1ccccc1)C(=O)O + hydrogen atom, [H]	378.9
C-H	C#CCC([CH]Cc1ccccc1)C(=O)O + hydrogen atom, [H]	416.6
C-H	C#CCC(C[CH]c1ccccc1)C(=O)O + hydrogen atom, [H]	368.7
C-H	C#CCC(CCc1[c]cccc1)C(=O)O + hydrogen atom, [H]	469.9
C-H	C#CCC(CCc1c[c]ccc1)C(=O)O + hydrogen atom, [H]	470.7
C-H	C#CCC(CCc1cc[c]cc1)C(=O)O + hydrogen atom, [H]	472.3
O-H	C#CCC(CCc1ccccc1)C([O])=O + hydrogen atom, [H]	456.7

**C#CCC(Cc1ccc(OC)cc1)C(=O)O**

bond	radicals formed	enthalpy of homolysis (kJ/mol)
C-C	[C]#C + [CH2]C(Cc1ccc(OC)cc1)C(=O)O	527.8
C-C	C#C[CH2] + COc1ccc(C[CH]C(=O)O)cc1	303.3
C-C	C#CC[CH]C(=O)O + [CH2]c1ccc(OC)cc1	304.0
C-C	C#CCC([CH2])C(=O)O + COc1cc[c]cc1	440.6
C-O	C#CCC(Cc1cc[c]cc1)C(=O)O + methoxy radical, C[O]	426.3
C-O	C#CCC(Cc1ccc([O])cc1)C(=O)O + methyl radical, [CH3]	269.7
C-C	C#CC[CH]Cc1ccc(OC)cc1 + O=[C]O	387.9
C-O	C#CCC([C]=O)Cc1ccc(OC)cc1 + hydroxyl radical, [OH]	456.3
C-H	[C]#CCC(Cc1ccc(OC)cc1)C(=O)O + hydrogen atom, [H]	557.3
C-H	C#C[CH]C(Cc1ccc(OC)cc1)C(=O)O + hydrogen atom, [H]	377.2
C-H	C#CC[C](Cc1ccc(OC)cc1)C(=O)O + hydrogen atom, [H]	384.2
C-H	C#CCC([CH]c1ccc(OC)cc1)C(=O)O + hydrogen atom, [H]	374.1
C-H	C#CCC(Cc1[c]cc(OC)cc1)C(=O)O + hydrogen atom, [H]	470.5
C-H	C#CCC(Cc1c[c]c(OC)cc1)C(=O)O + hydrogen atom, [H]	473.3
C-H	C#CCC(Cc1ccc(O[CH2])cc1)C(=O)O + hydrogen atom, [H]	408.3
O-H	C#CCC(Cc1ccc(OC)cc1)C([O])=O + hydrogen atom, [H]	458.3

**C=C(C)C(C)C(=O)O**

bond	radicals formed	enthalpy of homolysis (kJ/mol)
C-C	C=[C]C(C)C(=O)O + methyl radical, [CH3]	418.6
C-C	C=[C]C + C[CH]C(=O)O	375.4
C-C	C=C(C)[CH]C(=O)O + methyl radical, [CH3]	300.8
C-C	C=C(C)[CH]C + O=[C]O	325.2
C-O	C=C(C)C(C)[C]=O + hydroxyl radical, [OH]	454.3
C-H	[CH]=C(C)C(C)C(=O)O + hydrogen atom, [H]	469.2
C-H	[CH2]C(=C)C(C)C(=O)O + hydrogen atom, [H]	369.6
C-H	C=C(C)[C](C)C(=O)O + hydrogen atom, [H]	348.2
C-H	[CH2]C(C(=C)C)C(=O)O + hydrogen atom, [H]	427.1
O-H	C=C(C)C(C)C([O])=O + hydrogen atom, [H]	456.0

**C=C(C)C(CB(O)O)C(=O)O**

bond	radicals formed	enthalpy of homolysis (kJ/mol)
C-C	C=[C]C(CB(O)O)C(=O)O + methyl radical, [CH3]	429.8
C-C	C=[C]C + O=C(O)[CH]CB(O)O	363.5
C-C	C=C(C)[CH]C(=O)O + [CH2]B(O)O	289.8
C-B	[CH2]C(C(=C)C)C(=O)O + O[B]O	443.5
B-O	C=C(C)C(C[B]O)C(=O)O + hydroxyl radical, [OH]	636.2
C-C	C=C(C)[CH]CB(O)O + O=[C]O	326.3
C-O	C=C(C)C([C]=O)CB(O)O + hydroxyl radical, [OH]	458.4
C-H	[CH]=C(C)C(CB(O)O)C(=O)O + hydrogen atom, [H]	470.3
C-H	[CH2]C(=C)C(CB(O)O)C(=O)O + hydrogen atom, [H]	370.9
C-H	C=C(C)[C](CB(O)O)C(=O)O + hydrogen atom, [H]	340.2
C-H	C=C(C)C([CH]B(O)O)C(=O)O + hydrogen atom, [H]	406.2
O-H	C=C(C)C(CB([O])O)C(=O)O + hydrogen atom, [H]	492.2
O-H	C=C(C)C(CB(O)O)C([O])=O + hydrogen atom, [H]	461.2

**C=C(C)CC(C(=O)O)c1ccc(C(F)(F)F)cc1**

bond	radicals formed	enthalpy of homolysis (kJ/mol)
C-C	C=[C]CC(C(=O)O)c1ccc(C(F)(F)F)cc1 + methyl radical, [CH3]	417.0
C-C	C=[C]C + [CH2]C(C(=O)O)c1ccc(C(F)(F)F)cc1	416.6
C-C	[CH2]C(=C)C + O=C(O)[CH]c1ccc(C(F)(F)F)cc1	255.2
C-C	C=C(C)C[CH]c1ccc(C(F)(F)F)cc1 + O=[C]O	330.3
C-O	C=C(C)CC([C]=O)c1ccc(C(F)(F)F)cc1 + hydroxyl radical, [OH]	458.1
C-C	C=C(C)C[CH]C(=O)O + FC(F)(F)c1cc[c]cc1	403.2
C-C	C=C(C)CC(C(=O)O)c1cc[c]cc1 + F[C](F)F	463.2
C-F	C=C(C)CC(C(=O)O)c1ccc([C](F)F)cc1 + fluorine atom, [F]	498.8
C-H	[CH]=C(C)CC(C(=O)O)c1ccc(C(F)(F)F)cc1 + hydrogen atom, [H]	466.0
C-H	[CH2]C(=C)CC(C(=O)O)c1ccc(C(F)(F)F)cc1 + hydrogen atom, [H]	369.7
C-H	C=C(C)[CH]C(C(=O)O)c1ccc(C(F)(F)F)cc1 + hydrogen atom, [H]	367.3
C-H	C=C(C)C[C](C(=O)O)c1ccc(C(F)(F)F)cc1 + hydrogen atom, [H]	356.0
O-H	C=C(C)CC(C([O])=O)c1ccc(C(F)(F)F)cc1 + hydrogen atom, [H]	461.2
C-H	C=C(C)CC(C(=O)O)c1[c]cc(C(F)(F)F)cc1 + hydrogen atom, [H]	474.5
C-H	C=C(C)CC(C(=O)O)c1c[c]c(C(F)(F)F)cc1 + hydrogen atom, [H]	477.0

**C=C(C)CC(OC(F)(F)F)C(=O)O**

bond	radicals formed	enthalpy of homolysis (kJ/mol)
C-C	C=[C]CC(OC(F)(F)F)C(=O)O + methyl radical, [CH3]	420.8
C-C	C=[C]C + [CH2]C(OC(F)(F)F)C(=O)O	418.9
C-C	[CH2]C(=C)C + O=C(O)[CH]OC(F)(F)F	294.8
C-O	C=C(C)C[CH]C(=O)O + [O]C(F)(F)F	374.1
C-O	C=C(C)CC([O])C(=O)O + F[C](F)F	427.5
C-F	C=C(C)CC(O[C](F)F)C(=O)O + fluorine atom, [F]	534.0
C-C	C=C(C)C[CH]OC(F)(F)F + O=[C]O	366.7
C-O	C=C(C)CC([C]=O)OC(F)(F)F + hydroxyl radical, [OH]	454.4
C-H	[CH]=C(C)CC(OC(F)(F)F)C(=O)O + hydrogen atom, [H]	470.6
C-H	[CH2]C(=C)CC(OC(F)(F)F)C(=O)O + hydrogen atom, [H]	370.6
C-H	C=C(C)[CH]C(OC(F)(F)F)C(=O)O + hydrogen atom, [H]	370.5
C-H	C=C(C)C[C](OC(F)(F)F)C(=O)O + hydrogen atom, [H]	390.4
O-H	C=C(C)CC(OC(F)(F)F)C([O])=O + hydrogen atom, [H]	462.5

**C=CC(CC1CO1)C(=O)O**

bond	radicals formed	enthalpy of homolysis (kJ/mol)
C-C	vinyl radical, [CH]=C + O=C(O)[CH]CC1CO1	390.1
C-C	C=C[CH]C(=O)O + [CH2]C1CO1	285.0
C-C	[CH2]C(C=C)C(=O)O + [CH]1CO1	407.2
C-C	C=C[CH]CC1CO1 + O=[C]O	323.3
C-O	C=CC([C]=O)CC1CO1 + hydroxyl radical, [OH]	456.3
C-H	[CH]=CC(CC1CO1)C(=O)O + hydrogen atom, [H]	464.3
C-H	C=[C]C(CC1CO1)C(=O)O + hydrogen atom, [H]	456.3
C-H	C=C[C](CC1CO1)C(=O)O + hydrogen atom, [H]	332.2
C-H	C=CC([CH]C1CO1)C(=O)O + hydrogen atom, [H]	416.2
C-H	C=CC(C[C]1CO1)C(=O)O + hydrogen atom, [H]	430.0
C-H	C=CC(CC1[CH]O1)C(=O)O + hydrogen atom, [H]	435.4
O-H	C=CC(CC1CO1)C([O])=O + hydrogen atom, [H]	460.1

**C=CC(Cc1ccc(Cl)cc1)C(=O)O**

bond	radicals formed	enthalpy of homolysis (kJ/mol)
C-C	vinyl radical, [CH]=C + O=C(O)[CH]Cc1ccc(Cl)cc1	391.1
C-C	C=C[CH]C(=O)O + [CH2]c1ccc(Cl)cc1	244.8
C-C	[CH2]C(C=C)C(=O)O + Clc1cc[c]cc1	440.1
C-Cl	C=CC(Cc1cc[c]cc1)C(=O)O + chlorine atom, [Cl]	406.6
C-C	C=C[CH]Cc1ccc(Cl)cc1 + O=[C]O	325.9
C-O	C=CC([C]=O)Cc1ccc(Cl)cc1 + hydroxyl radical, [OH]	458.8
C-H	[CH]=CC(Cc1ccc(Cl)cc1)C(=O)O + hydrogen atom, [H]	466.3
C-H	C=[C]C(Cc1ccc(Cl)cc1)C(=O)O + hydrogen atom, [H]	457.7
C-H	C=C[C](Cc1ccc(Cl)cc1)C(=O)O + hydrogen atom, [H]	335.6
C-H	C=CC([CH]c1ccc(Cl)cc1)C(=O)O + hydrogen atom, [H]	378.7
C-H	C=CC(Cc1[c]cc(Cl)cc1)C(=O)O + hydrogen atom, [H]	471.3
C-H	C=CC(Cc1c[c]c(Cl)cc1)C(=O)O + hydrogen atom, [H]	478.4
O-H	C=CC(Cc1ccc(Cl)cc1)C([O])=O + hydrogen atom, [H]	460.4